Conformers, computed (isolated molecules, atoms numbered as in the SMILES, hydrogens last, from a machine-learned potential, ±0.1 kcal/mol)

**NC(=O)C/C(O)=C/c1cccs1**

conformer	shape	relative energy (kcal/mol)
1	H13-N1-C2-O3 -176°; N1-C2-C4-C5 -132°; C2-C4-C5-O6 -50°; C4-C5-O6-H17 22°; C5-C7-C8-C9 -2°; hydrogen bond O6-H···O3 1.82 Å	0.00
2	H13-N1-C2-O3 3°; N1-C2-C4-C5 45°; C2-C4-C5-O6 -72°; C4-C5-O6-H17 174°; C5-C7-C8-C9 -42°	2.00
3	H13-N1-C2-O3 0°; N1-C2-C4-C5 42°; C2-C4-C5-O6 -71°; C4-C5-O6-H17 -175°; C5-C7-C8-C9 43°	2.03
4	H13-N1-C2-O3 178°; N1-C2-C4-C5 42°; C2-C4-C5-O6 -73°; C4-C5-O6-H17 -172°; C5-C7-C8-C9 -154°	2.25

**N/C=C(\O)CC(F)(F)F**

conformer	shape	relative energy (kcal/mol)
1	H10-N1-C2-C3 113°; C2-C3-O4-H13 0°; C2-C3-C5-C6 104°; C3-C5-C6-F7 -60°	0.00
2	H10-N1-C2-C3 17°; C2-C3-O4-H13 -148°; C2-C3-C5-C6 116°; C3-C5-C6-F7 -62°	0.22
3	H10-N1-C2-C3 -145°; C2-C3-O4-H13 -174°; C2-C3-C5-C6 -1°; C3-C5-C6-F7 62°	4.10

**N/C=C(/O)CC=O**

conformer	shape	relative energy (kcal/mol)
1	H8-N1-C2-C3 -158°; C2-C3-O4-H11 -4°; C2-C3-C5-C6 72°; C3-C5-C6-O7 -101°; hydrogen bond N1-H···O7 2.22 Å	0.00
2	H8-N1-C2-C3 148°; C2-C3-O4-H11 130°; C2-C3-C5-C6 -131°; C3-C5-C6-O7 -7°; hydrogen bond O4-H···O7 2.06 Å	0.32
3	H8-N1-C2-C3 33°; C2-C3-O4-H11 -128°; C2-C3-C5-C6 -73°; C3-C5-C6-O7 100°; hydrogen bond N1-H···O7 2.20 Å	0.88
4	H8-N1-C2-C3 -24°; C2-C3-O4-H11 147°; C2-C3-C5-C6 -114°; C3-C5-C6-O7 -68°; hydrogen bond O4-H···O7 2.10 Å	1.34
5	H8-N1-C2-C3 -138°; C2-C3-O4-H11 4°; C2-C3-C5-C6 -105°; C3-C5-C6-O7 -141°	2.15

**N/C=C(/O)CCO**

conformer	shape	relative energy (kcal/mol)
1	H8-N1-C2-C3 163°; C2-C3-O4-H11 1°; C2-C3-C5-C6 -93°; C3-C5-C6-O7 59°; C5-C6-O7-H16 -64°	0.00
2	H8-N1-C2-C3 -145°; C2-C3-O4-H11 144°; C2-C3-C5-C6 -110°; C3-C5-C6-O7 -62°; C5-C6-O7-H16 170°; hydrogen bond O4-H···O7 1.98 Å	0.34
3	H8-N1-C2-C3 171°; C2-C3-O4-H11 5°; C2-C3-C5-C6 -91°; C3-C5-C6-O7 70°; C5-C6-O7-H16 -170°; hydrogen bond N1-H···O7 2.22 Å	0.63
4	H8-N1-C2-C3 -163°; C2-C3-O4-H11 139°; C2-C3-C5-C6 95°; C3-C5-C6-O7 -59°; C5-C6-O7-H16 63°	0.67
5	H8-N1-C2-C3 13°; C2-C3-O4-H11 -2°; C2-C3-C5-C6 112°; C3-C5-C6-O7 70°; C5-C6-O7-H16 -45°	0.95

**N/C=C(\O)CCO**

conformer	shape	relative energy (kcal/mol)
1	H8-N1-C2-C3 -118°; C2-C3-O4-H11 0°; C2-C3-C5-C6 121°; C3-C5-C6-O7 72°; C5-C6-O7-H16 -50°	0.00
2	H8-N1-C2-C3 142°; C2-C3-O4-H11 -159°; C2-C3-C5-C6 122°; C3-C5-C6-O7 64°; C5-C6-O7-H16 -172°; hydrogen bond O4-H···O7 1.93 Å	0.92
3	H8-N1-C2-C3 144°; C2-C3-O4-H11 -165°; C2-C3-C5-C6 -104°; C3-C5-C6-O7 63°; C5-C6-O7-H16 -48°	2.63
4	H8-N1-C2-C3 143°; C2-C3-O4-H11 -167°; C2-C3-C5-C6 19°; C3-C5-C6-O7 64°; C5-C6-O7-H16 -49°	4.16

**N/C=C(/O)CS**

conformer	shape	relative energy (kcal/mol)
1	H7-N1-C2-C3 -153°; C2-C3-O4-H10 141°; C2-C3-C5-S6 -126°; C3-C5-S6-H13 62°	0.00
2	H7-N1-C2-C3 61°; C2-C3-O4-H10 3°; C2-C3-C5-S6 -87°; C3-C5-S6-H13 -54°	0.92
3	H7-N1-C2-C3 -149°; C2-C3-O4-H10 -142°; C2-C3-C5-S6 121°; C3-C5-S6-H13 141°	1.26
4	H7-N1-C2-C3 3°; C2-C3-O4-H10 -7°; C2-C3-C5-S6 101°; C3-C5-S6-H13 56°	1.68
5	H7-N1-C2-C3 -140°; C2-C3-O4-H10 10°; C2-C3-C5-S6 -90°; C3-C5-S6-H13 56°	1.85